Bond dissociation enthalpies, calculated (isolated molecules, 298.15 K, ±0.5 kcal/mol)

C#CC1CC([N+](=O)[O-])C(=O)O1

bond: radicals formed, bond dissociation enthalpy (kcal/mol)
C-C: [C]#C + O=C1O[CH]CC1[N+](=O)[O-], 120.7
C-H: [C]#CC1CC([N+](=O)[O-])C(=O)O1 + [H], 134.1
C-H: C#C[C]1CC([N+](=O)[O-])C(=O)O1 + [H], 87.2
C-H: C#CC1[CH]C([N+](=O)[O-])C(=O)O1 + [H], 100.9
C-H: C#CC1C[C]([N+](=O)[O-])C(=O)O1 + [H], 97.3
C-N: C#CC1C[CH]C(=O)O1 + O=[N+][O-], 50.7

C#CC1CC([N+](=O)[O-])OC1=O

C-C: [C]#C + O=C1[CH]CC([N+](=O)[O-])O1, 117.0
C-H: [C]#CC1CC([N+](=O)[O-])OC1=O + [H], 134.2
C-H: C#C[C]1CC([N+](=O)[O-])OC1=O + [H], 84.1
C-H: C#CC1[CH]C([N+](=O)[O-])OC1=O + [H], 102.1
C-H: C#CC1C[C]([N+](=O)[O-])OC1=O + [H], 97.2
C-N: C#CC1C[CH]OC1=O + O=[N+][O-], 58.4

C#CC1CC(c2ccccc2)C(=O)O1

C-C: [C]#C + O=C1O[CH]CC1c1ccccc1, 120.5
C-C: C#CC1C[CH]C(=O)O1 + [c]1ccccc1, 97.5
C-H: [C]#CC1CC(c2ccccc2)C(=O)O1 + [H], 133.5
C-H: C#C[C]1CC(c2ccccc2)C(=O)O1 + [H], 86.3
C-H: C#CC1[CH]C(c2ccccc2)C(=O)O1 + [H], 100.4
C-H: C#CC1C[C](c2ccccc2)C(=O)O1 + [H], 82.4
C-H: C#CC1CC(c2[c]cccc2)C(=O)O1 + [H], 112.3
C-H: C#CC1CC(c2c[c]ccc2)C(=O)O1 + [H], 112.8
C-H: C#CC1CC(c2cc[c]cc2)C(=O)O1 + [H], 113.0

C#CC1CC(c2ccccc2)OC1=O

C-C: [C]#C + O=C1[CH]CC(c2ccccc2)O1, 117.3
C-C: C#CC1C[CH]OC1=O + [c]1ccccc1, 101.8
C-H: [C]#CC1CC(c2ccccc2)OC1=O + [H], 133.7
C-H: C#C[C]1CC(c2ccccc2)OC1=O + [H], 83.9
C-H: C#CC1[CH]C(c2ccccc2)OC1=O + [H], 101.0
C-H: C#CC1C[C](c2ccccc2)OC1=O + [H], 85.2
C-H: C#CC1CC(c2[c]cccc2)OC1=O + [H], 112.5
C-H: C#CC1CC(c2c[c]ccc2)OC1=O + [H], 112.8
C-H: C#CC1CC(c2cc[c]cc2)OC1=O + [H], 113.1

C#CC1CCC(=O)O1

C-C: [C]#C + O=C1CC[CH]O1, 120.1
C-H: [C]#CC1CCC(=O)O1 + [H], 133.6
C-H: C#C[C]1CCC(=O)O1 + [H], 86.0
C-H: C#CC1[CH]CC(=O)O1 + [H], 100.3
C-H: C#CC1C[CH]C(=O)O1 + [H], 95.9

C=CC1CC(Br)C(=O)O1

C-C: [CH]=C + O=C1O[CH]CC1Br, 100.5
C-Br: C=CC1C[CH]C(=O)O1 + [Br], 62.8
C-H: [CH]=CC1CC(Br)C(=O)O1 + [H], 111.8
C-H: C=[C]C1CC(Br)C(=O)O1 + [H], 110.1
C-H: C=C[C]1CC(Br)C(=O)O1 + [H], 83.3
C-H: C=CC1[CH]C(Br)C(=O)O1 + [H], 97.3
C-H: C=CC1C[C](Br)C(=O)O1 + [H], 92.5

C=CC1CC(C(=O)O)C(=O)O1

C-C: [CH]=C + O=C(O)C1C[CH]OC1=O, 100.6
C-C: C=CC1C[CH]C(=O)O1 + O=[C]O, 86.4
C-O: C=CC1CC([C]=O)C(=O)O1 + [OH], 111.5
C-H: [CH]=CC1CC(C(=O)O)C(=O)O1 + [H], 111.9
C-H: C=[C]C1CC(C(=O)O)C(=O)O1 + [H], 109.9
C-H: C=C[C]1CC(C(=O)O)C(=O)O1 + [H], 83.5
C-H: C=CC1[CH]C(C(=O)O)C(=O)O1 + [H], 100.9
C-H: C=CC1C[C](C(=O)O)C(=O)O1 + [H], 90.2
O-H: C=CC1CC(C([O])=O)C(=O)O1 + [H], 112.6

C=CC1CC(C(=O)O)OC1=O

C-C: [CH]=C + O=C1[CH]CC(C(=O)O)O1, 94.9
C-C: C=CC1C[CH]OC1=O + O=[C]O, 87.3
C-O: C=CC1CC([C]=O)OC1=O + [OH], 109.2
C-H: [CH]=CC1CC(C(=O)O)OC1=O + [H], 110.5
C-H: C=[C]C1CC(C(=O)O)OC1=O + [H], 109.5
C-H: C=C[C]1CC(C(=O)O)OC1=O + [H], 79.6
C-H: C=CC1[CH]C(C(=O)O)OC1=O + [H], 100.3
C-H: C=CC1C[C](C(=O)O)OC1=O + [H], 88.4
O-H: C=CC1CC(C([O])=O)OC1=O + [H], 110.7